## Heats of reaction, calculated (gas phase, 298.15 K, ±2 kJ/mol)

reaction                                   heat of reaction (kJ/mol)  Gibbs energy of reaction (kJ/mol)
FCCSSCCl + ClCl = FCC(Cl)SSCCl + Cl        -111                       -108
N#CCCSSCBr + C = CCC#N + CSSCBr            11                         0
N#CCSSCC=O + CN = CN=CCSSCC#N + O          -27                        -19
NCSSCC(N)=O + ClCl = NC(=O)CSSC(N)Cl + Cl  -124                       -122